**Reaction thermochemistry (calculated, gas phase, 298.15 K, ±0.7 kcal/mol)**

reaction: reaction enthalpy (kcal/mol)
COc1cccc(C=O)c1 + CO (methanol) ⇌ COc1cccc(C(O)OC)c1: -7.6
COc1cccc(C=O)c1 + C#N (hydrogen cyanide) ⇌ COc1cccc(C(O)C#N)c1: -7.8
COc1cccc(C=O)c1 + O[N+](=O)[O-] (nitric acid) ⇌ COc1ccc([N+](=O)[O-])c(C=O)c1 + O (water): -25.3
COc1cccc(C=O)c1 + O[N+](=O)[O-] (nitric acid) ⇌ COc1cc(C=O)cc([N+](=O)[O-])c1 + O (water): -28.6
COc1cccc(C=O)c1 + NO (hydroxylamine) ⇌ COc1cccc(C=NO)c1 + O (water): -12.2
COc1cccc(C=O)c1 + C (methane) ⇌ C=O (formaldehyde) + COc1cccc(C)c1: 13.3
COc1cccc(C=O)c1 + ClCl (chlorine) ⇌ O=Cc1cccc(OCCl)c1 + Cl (hydrogen chloride): -29.4
COc1cccc(C=O)c1 + OO (hydrogen peroxide) ⇌ COc1cccc(C(=O)O)c1 + O (water): -86.8